## Computed conformers (isolated molecules, atoms numbered as in the SMILES, hydrogens last, ±0.4 kJ/mol)

### Cc1cccc2c1CC[C@@H]2[C@@H](O)CN(c1ncns1)[C@H](C)C(F)F

| conformer | shape | energy above the lowest (kJ/mol) |
| --- | --- | --- |
| 1 | C9-C10-C11-O12 175°; C10-C11-O12-H37 176°; C10-C11-C13-N14 -170°; C11-C13-N14-C15 104°; C13-N14-C15-N16 165° | 0.00 |
| 2 | C9-C10-C11-O12 -55°; C10-C11-O12-H37 -52°; C10-C11-C13-N14 76°; C11-C13-N14-C15 79°; C13-N14-C15-N16 171° | 3.38 |
| 3 | C9-C10-C11-O12 -60°; C10-C11-O12-H37 161°; C10-C11-C13-N14 149°; C11-C13-N14-C15 77°; C13-N14-C15-N16 -10°; hydrogen bond O12-H···N16 1.92 Å | 7.62 |
| 4 | C9-C10-C11-O12 -59°; C10-C11-O12-H37 -52°; C10-C11-C13-N14 -171°; C11-C13-N14-C15 97°; C13-N14-C15-N16 12° | 12.61 |
| 5 | C9-C10-C11-O12 -60°; C10-C11-O12-H37 -52°; C10-C11-C13-N14 111°; C11-C13-N14-C15 -88°; C13-N14-C15-N16 1° | 13.07 |

### Cc1cccc2c1CC[C@@H]2[C@H](O)CN(c1ncns1)[C@H](C)C(F)F

| conformer | shape | energy above the lowest (kJ/mol) |
| --- | --- | --- |
| 1 | C9-C10-C11-O12 60°; C10-C11-O12-H37 162°; C10-C11-C13-N14 -176°; C11-C13-N14-C15 95°; C13-N14-C15-N16 178° | 0.00 |
| 2 | C9-C10-C11-O12 -70°; C10-C11-O12-H37 -45°; C10-C11-C13-N14 -59°; C11-C13-N14-C15 -93°; C13-N14-C15-N16 -168° | 11.94 |
| 3 | C9-C10-C11-O12 62°; C10-C11-O12-H37 -53°; C10-C11-C13-N14 -75°; C11-C13-N14-C15 -73°; C13-N14-C15-N16 -173° | 12.09 |
| 4 | C9-C10-C11-O12 176°; C10-C11-O12-H37 178°; C10-C11-C13-N14 179°; C11-C13-N14-C15 83°; C13-N14-C15-N16 175° | 14.18 |
| 5 | C9-C10-C11-O12 173°; C10-C11-O12-H37 176°; C10-C11-C13-N14 171°; C11-C13-N14-C15 -103°; C13-N14-C15-N16 -175° | 14.77 |

### CC(=O)NCC#COC(C)=O

| conformer | shape | energy above the lowest (kJ/mol) |
| --- | --- | --- |
| 1 | C1-C2-N4-C5 180°; C2-N4-C5-C6 177°; C7-O8-C9-C10 -180° | 0.00 |
| 2 | C1-C2-N4-C5 -177°; C2-N4-C5-C6 -178°; C7-O8-C9-C10 -179° | 1.41 |
| 3 | C1-C2-N4-C5 177°; C2-N4-C5-C6 -134°; C7-O8-C9-C10 -179° | 1.48 |
| 4 | C1-C2-N4-C5 173°; C2-N4-C5-C6 -123°; C7-O8-C9-C10 -179° | 1.54 |

### CC[C@H]1CC[C@@H](Cl)CC1

| conformer | shape | energy above the lowest (kJ/mol) |
| --- | --- | --- |
| 1 | C1-C2-C3-C4 63°; C2 on C3 equatorial; Cl7 on C6 axial | 0.00 |
| 2 | C1-C2-C3-C4 -63°; C2 on C3 equatorial; Cl7 on C6 axial | 3.28 |
| 3 | C1-C2-C3-C4 62°; C2 on C3 axial; Cl7 on C6 equatorial | 5.03 |
| 4 | C1-C2-C3-C4 -66°; C2 on C3 axial; Cl7 on C6 equatorial | 21.50 |
| 5 | C1-C2-C3-C4 177° | 24.61 |

### COC[C@@H](O)[C@@H](O)C[S@@](C)=O

| conformer | shape | energy above the lowest (kJ/mol) |
| --- | --- | --- |
| 1 | C1-O2-C3-C4 -176°; O2-C3-C4-O5 55°; C3-C4-O5-H18 -43°; C3-C4-C6-O7 58°; C4-C6-O7-H20 176°; hydrogen bond O5-H···O2 2.18 Å; hydrogen bond O7-H···O11 1.90 Å | 0.00 |
| 2 | C1-O2-C3-C4 -177°; O2-C3-C4-O5 -176°; C3-C4-O5-H18 56°; C3-C4-C6-O7 -173°; C4-C6-O7-H20 24°; hydrogen bond O5-H···O11 1.76 Å; hydrogen bond O7-H···O5 2.09 Å | 2.20 |
| 3 | C1-O2-C3-C4 -175°; O2-C3-C4-O5 -170°; C3-C4-O5-H18 172°; C3-C4-C6-O7 -175°; C4-C6-O7-H20 177°; hydrogen bond O5-H···O7 2.19 Å; hydrogen bond O7-H···O11 1.87 Å | 3.54 |
| 4 | C1-O2-C3-C4 83°; O2-C3-C4-O5 51°; C3-C4-O5-H18 -35°; C3-C4-C6-O7 61°; C4-C6-O7-H20 177°; hydrogen bond O5-H···O2 2.16 Å; hydrogen bond O7-H···O11 1.90 Å | 4.35 |

### COC[C@@H](O)[C@@H](O)C[S@](C)=O

| conformer | shape | energy above the lowest (kJ/mol) |
| --- | --- | --- |
| 1 | C1-O2-C3-C4 -178°; O2-C3-C4-O5 55°; C3-C4-O5-H18 -42°; C3-C4-C6-O7 58°; C4-C6-O7-H20 169°; hydrogen bond O5-H···O2 2.17 Å; hydrogen bond O7-H···O11 1.91 Å | 0.00 |
| 2 | C1-O2-C3-C4 -110°; O2-C3-C4-O5 -54°; C3-C4-O5-H18 40°; C3-C4-C6-O7 55°; C4-C6-O7-H20 169°; hydrogen bond O5-H···O2 2.20 Å; hydrogen bond O7-H···O11 1.90 Å | 5.30 |
| 3 | C1-O2-C3-C4 -178°; O2-C3-C4-O5 167°; C3-C4-O5-H18 83°; C3-C4-C6-O7 -64°; C4-C6-O7-H20 177°; hydrogen bond O5-H···O7 2.15 Å; hydrogen bond O7-H···O11 1.91 Å | 6.41 |
| 4 | C1-O2-C3-C4 -179°; O2-C3-C4-O5 54°; C3-C4-O5-H18 -38°; C3-C4-C6-O7 62°; C4-C6-O7-H20 72°; hydrogen bond O5-H···O2 2.14 Å; hydrogen bond O7-H···O11 1.89 Å | 6.86 |
| 5 | C1-O2-C3-C4 87°; O2-C3-C4-O5 -63°; C3-C4-O5-H18 177°; C3-C4-C6-O7 174°; C4-C6-O7-H20 168°; hydrogen bond O5-H···O7 2.24 Å; hydrogen bond O7-H···O11 1.87 Å | 8.17 |